Distorted molecules: calculated positions (Å) and forces (eV/Å, ±0.009); atoms in the order of the SMILES, hydrogens last

## FC/N=C/C=C/Oc1ccccc1

Energy above the relaxed shape: 10.348 eV

atom  x (Å)   y (Å)   z (Å)   Fx (eV/Å)  Fy (eV/Å)  Fz (eV/Å)
F1    0.875   -4.988  -1.288  3.560      -2.756     6.707
C2    0.254   -4.718  -2.312  -2.088     -3.761     -7.859
N3    -0.154  -3.514  -2.435  -2.810     9.504      -1.956
C4    0.266   -2.501  -1.767  0.037      -0.958     4.261
C5    -0.115  -1.109  -1.605  -3.480     0.604      -5.764
C6    0.016   -0.158  -0.663  1.810      -6.223     -0.792
O7    -0.270  1.032   -0.858  -1.085     7.858      1.962
C8    -0.202  2.055   0.434   -2.500     -11.554    -0.282
C9    0.400   3.172   0.464   -0.028     0.882      -9.700
C10   0.003   3.725   1.587   6.544      16.030     -9.974
C11   -0.103  3.295   2.668   -4.086     -1.067     16.880
C12   -0.705  2.064   2.704   0.690      3.435      11.094
C13   -0.685  1.354   1.735   -0.880     -8.500     -11.462
H14   0.909   -4.812  -3.226  -0.112     -0.744     0.498
H15   -0.684  -5.309  -2.622  1.337      -0.388     1.313
H16   0.755   -2.765  -0.827  1.030      -0.330     0.092
H17   -0.742  -0.783  -2.537  1.088      -0.165     1.520
H18   0.561   -0.572  0.113   1.074      0.362      2.538
H19   0.504   3.595   -0.719  0.391      -0.445     3.751
H20   0.416   4.906   1.501   -1.404     -2.485     0.592
H21   -0.170  4.054   3.623   0.242      -2.239     -2.347
H22   -0.953  1.617   3.643   -0.374     0.054      0.624
H23   -1.077  0.216   1.934   1.044      2.886      -1.696

## CC#C[C@H]1N[C@@H]1C(F)(F)F

Energy above the relaxed shape: 6.228 eV

atom  x (Å)   y (Å)   z (Å)   Fx (eV/Å)  Fy (eV/Å)  Fz (eV/Å)
C1    -1.155  -3.330  -0.851  10.241     1.346      -0.011
C2    -0.459  -1.941  -0.606  3.011      4.948      -1.161
C3    0.232   -0.775  -0.608  -8.241     -18.775    0.481
C4    0.498   0.406   -0.751  6.256      12.725     2.157
N5    -0.360  1.582   -0.766  4.581      1.227      1.513
C6    0.064   1.449   0.723   -0.899     -2.739     -5.009
C7    1.003   2.228   1.450   -0.182     5.467      -5.116
F8    0.376   3.399   1.751   -0.794     0.128      1.882
F9    1.652   1.790   2.411   1.139      -1.913     3.238
F10   1.890   2.744   0.550   1.201      -0.835     -0.485
H11   -1.173  -3.625  0.102   -1.736     -2.106     3.151
H12   -1.768  -3.310  -1.588  -4.979     0.204      -3.691
H13   -0.229  -4.115  -1.406  -2.349     2.322      1.761
H14   1.673   0.602   -0.745  -2.516     0.327      -0.763
H15   -1.258  1.264   -0.877  -2.837     -0.770     0.126
H16   -0.720  1.030   1.204   -1.896     -1.554     1.926